Conformers (calculated, isolated molecules, atoms numbered as in the SMILES, hydrogens last, machine-learned potential, ±0.4 kJ/mol)

FC(F)(F)O/C=C/Cc1ccccc1

conformer: shape, ΔE (kJ/mol)
1: F1-C2-O5-C6 -180°; C2-O5-C6-C7 -180°; C6-C7-C8-C9 0°; C7-C8-C9-C10 89°, 0.00
2: F1-C2-O5-C6 -60°; C2-O5-C6-C7 160°; C6-C7-C8-C9 118°; C7-C8-C9-C10 125°, 1.46
3: F1-C2-O5-C6 61°; C2-O5-C6-C7 169°; C6-C7-C8-C9 120°; C7-C8-C9-C10 124°, 1.48
4: F1-C2-O5-C6 60°; C2-O5-C6-C7 173°; C6-C7-C8-C9 120°; C7-C8-C9-C10 99°, 2.25
5: F1-C2-O5-C6 -61°; C2-O5-C6-C7 0°; C6-C7-C8-C9 0°; C7-C8-C9-C10 89°, 5.69

CC(=O)c1nc(Cl)n[nH]1

1: C1-C2-C4-N5 0°, 0.00
2: C1-C2-C4-N5 -179°, 29.23

C=C(O)CSC

1: C1-C2-O3-H9 -162°; C1-C2-C4-S5 133°; C2-C4-S5-C6 -61°, 0.00
2: C1-C2-O3-H9 -3°; C1-C2-C4-S5 107°; C2-C4-S5-C6 -69°, 9.31
3: C1-C2-O3-H9 2°; C1-C2-C4-S5 -112°; C2-C4-S5-C6 -82°, 11.37
4: C1-C2-O3-H9 -159°; C1-C2-C4-S5 128°; C2-C4-S5-C6 155°, 11.53
5: C1-C2-O3-H9 0°; C1-C2-C4-S5 0°; C2-C4-S5-C6 -180°, 16.50